Geometry, calculated (isolated molecules, Å, at the energy minimum)

**N#CC(=O)/C=C\[C@@H](O)B(O)O, C5H6BNO4**

Rotational constants (GHz): 2.390, 0.589, 0.510

17
N#CC(=O)/C=C\[C@@H](O)B(O)O
N -1.91 4.23 -0.53
C -1.54 3.15 -0.36
C -1.04 1.78 -0.12
O -1.84 0.93 0.23
C 0.38 1.60 -0.34
C 0.95 0.40 -0.56
C 0.31 -0.95 -0.63
O 1.09 -1.77 -1.50
B 0.15 -1.60 0.83
O -0.75 -1.17 1.73
O 0.97 -2.64 1.09
H 0.98 2.50 -0.39
H 2.02 0.38 -0.76
H -0.70 -0.85 -1.05
H 1.41 -2.52 -0.98
H -1.30 -0.45 1.38
H 0.82 -3.03 1.96

**N#CC(=O)/C=C\[C@@H](O)C(F)F, C6H5F2NO2**

Rotational constants (GHz): 2.815, 0.505, 0.473

16
N#CC(=O)/C=C\[C@@H](O)C(F)F
N -1.52 1.24 4.15
C -1.09 0.75 3.20
C -0.55 0.14 1.97
O 0.29 -0.74 2.06
C -1.11 0.67 0.72
C -0.57 0.44 -0.49
C 0.66 -0.39 -0.75
O 0.45 -1.77 -0.54
C 1.10 -0.24 -2.19
F 1.43 1.06 -2.42
F 0.08 -0.55 -3.03
H -1.99 1.30 0.82
H -1.05 0.89 -1.35
H 1.48 -0.02 -0.13
H 0.43 -1.89 0.41
H 1.95 -0.88 -2.43

**N#CC(=O)/C=C/[C@@H](O)CN, C6H8N2O2**

Rotational constants (GHz): 2.807, 0.597, 0.515

18
N#CC(=O)/C=C/[C@@H](O)CN
N -1.37 -1.58 3.66
C -1.69 -1.75 2.56
C -2.10 -1.95 1.15
O -3.10 -2.58 0.91
C -1.23 -1.35 0.14
C -0.13 -0.65 0.46
C 0.77 -0.01 -0.54
O 0.36 -0.33 -1.84
C 0.79 1.51 -0.36
N 1.61 2.07 -1.42
H -1.51 -1.51 -0.89
H 0.14 -0.52 1.50
H 1.79 -0.39 -0.35
H 0.77 0.34 -2.40
H -0.23 1.88 -0.47
H 1.13 1.76 0.65
H 2.60 2.01 -1.20
H 1.40 3.05 -1.57

**N#CC(=O)/C=C/[C@@H](O)Cl, C5H4ClNO2**

Rotational constants (GHz): 2.486, 0.677, 0.566

13
N#CC(=O)/C=C/[C@@H](O)Cl
N 1.28 3.23 0.73
C 1.60 2.13 0.54
C 1.99 0.72 0.29
O 3.15 0.41 0.33
C 0.90 -0.21 -0.02
C -0.38 0.18 -0.04
C -1.51 -0.75 -0.34
O -1.03 -2.01 -0.60
Cl -2.61 -0.74 1.11
H 1.19 -1.23 -0.21
H -0.66 1.21 0.16
H -2.14 -0.36 -1.14
H -1.78 -2.58 -0.81

**N#CC(=O)/C=C\[C@@H](O)OC(F)(F)F, C6H4F3NO3**

Rotational constants (GHz): 1.746, 0.362, 0.347

17
N#CC(=O)/C=C\[C@@H](O)OC(F)(F)F
N -1.72 -0.32 -4.53
C -1.25 -0.47 -3.47
C -0.65 -0.62 -2.14
O -1.01 -1.52 -1.42
C 0.39 0.38 -1.82
C 0.90 0.58 -0.61
C 0.54 -0.15 0.64
O 1.56 -1.04 0.91
O 0.47 0.88 1.66
C -0.38 0.63 2.66
F -0.16 -0.57 3.22
F -1.66 0.63 2.25
F -0.24 1.56 3.58
H 0.72 1.00 -2.65
H 1.66 1.35 -0.47
H -0.43 -0.64 0.58
H 1.27 -1.66 1.60

**N#CC(=O)/C=C/[C@@H](O)c1ccc(N)cc1, C11H10N2O2**

Rotational constants (GHz): 1.113, 0.277, 0.255

25
N#CC(=O)/C=C/[C@@H](O)c1ccc(N)cc1
N -1.48 3.43 3.09
C -1.00 3.70 2.07
C -0.37 4.05 0.77
O 0.13 5.14 0.63
C -0.42 3.01 -0.27
C -0.99 1.82 -0.06
C -1.04 0.72 -1.07
O -0.49 1.21 -2.28
C -0.31 -0.50 -0.56
C -0.98 -1.70 -0.34
C -0.31 -2.82 0.12
C 1.06 -2.77 0.38
N 1.72 -3.87 0.91
C 1.74 -1.56 0.16
C 1.06 -0.45 -0.30
H 0.03 3.27 -1.21
H -1.44 1.59 0.90
H -2.09 0.45 -1.21
H -0.31 0.45 -2.84
H -2.05 -1.76 -0.55
H -0.85 -3.74 0.29
H 1.29 -4.76 0.72
H 2.71 -3.89 0.73
H 2.80 -1.51 0.37
H 1.60 0.48 -0.46